# Conformers, computed (isolated molecules, atoms numbered as in the SMILES, hydrogens last, ±0.004 eV)

## CC(C)[C@H]1CC[C@@H](N(C)C)C1=O

conformer: shape | relative energy (eV)
- 1: C1-C2-C4-C5 57°; C6-C7-N8-C9 -57° | 0.000
- 2: C1-C2-C4-C5 71°; C6-C7-N8-C9 71° | 0.001
- 3: C1-C2-C4-C5 162°; C6-C7-N8-C9 -55° | 0.008
- 4: C1-C2-C4-C5 72°; C6-C7-N8-C9 62° | 0.035
- 5: C1-C2-C4-C5 -63°; C6-C7-N8-C9 -160° | 0.044

## CC(=O)NC(=N)CC1CC1

- 1: C1-C2-N4-C5 -178°; C2-N4-C5-N6 175°; N4-C5-C7-C8 -175°; C5-C7-C8-C9 -152° | 0.000
- 2: C1-C2-N4-C5 -176°; C2-N4-C5-N6 1°; N4-C5-C7-C8 -47°; C5-C7-C8-C9 91°; hydrogen bond N6-H···O3 2.04 Å | 0.022
- 3: C1-C2-N4-C5 179°; C2-N4-C5-N6 2°; N4-C5-C7-C8 -48°; C5-C7-C8-C9 161°; hydrogen bond N6-H···O3 2.04 Å | 0.022
- 4: C1-C2-N4-C5 -179°; C2-N4-C5-N6 170°; N4-C5-C7-C8 -70°; C5-C7-C8-C9 -147° | 0.035
- 5: C1-C2-N4-C5 172°; C2-N4-C5-N6 -163°; N4-C5-C7-C8 84°; C5-C7-C8-C9 -158° | 0.054

## CO[C@]1(OC(F)(F)F)[C@H](C(F)(F)F)[C@H]([N+](=O)[O-])C[C@@H](Cl)[C@@]1(C)CN

- 1: C1-O2-C3-O4 -6°; O2-C3-O4-C5 176°; C3-O4-C5-F6 147°; C3-C9-C10-F11 -166°; C9-C14-N15-O16 -123°; O2 on C3 axial; O4 on C3 equatorial; C10 on C9 equatorial; N15 on C14 axial; Cl20 on C19 equatorial; C22 on C21 equatorial; C23 on C21 axial | 0.000
- 2: C1-O2-C3-O4 -90°; O2-C3-O4-C5 0°; C3-O4-C5-F6 -175°; C3-C9-C10-F11 -175°; C9-C14-N15-O16 72°; O2 on C3 axial; O4 on C3 equatorial; C10 on C9 equatorial; N15 on C14 axial; Cl20 on C19 equatorial; C22 on C21 equatorial; C23 on C21 axial | 0.033
- 3: C1-O2-C3-O4 63°; O2-C3-O4-C5 26°; C3-O4-C5-F6 132°; C3-C9-C10-F11 -113°; C9-C14-N15-O16 -140°; O2 on C3 equatorial; O4 on C3 axial; C10 on C9 axial; N15 on C14 equatorial; Cl20 on C19 axial; C22 on C21 axial; C23 on C21 equatorial | 0.064
- 4: C1-O2-C3-O4 57°; O2-C3-O4-C5 -94°; C3-O4-C5-F6 156°; C3-C9-C10-F11 -84°; C9-C14-N15-O16 -114°; O2 on C3 equatorial; O4 on C3 axial; C10 on C9 axial; N15 on C14 equatorial; Cl20 on C19 axial; C22 on C21 axial; C23 on C21 equatorial | 0.072
- 5: C1-O2-C3-O4 57°; O2-C3-O4-C5 -92°; C3-O4-C5-F6 152°; C3-C9-C10-F11 39°; C9-C14-N15-O16 -114°; O2 on C3 equatorial; O4 on C3 axial; C10 on C9 axial; N15 on C14 equatorial; Cl20 on C19 axial; C22 on C21 axial; C23 on C21 equatorial | 0.121

## CO[C@]1(OC(F)(F)F)[C@H](C(F)(F)F)[C@@H]([N+](=O)[O-])C[C@H](Cl)[C@]1(C)CN

- 1: C1-O2-C3-O4 78°; O2-C3-O4-C5 -27°; C3-O4-C5-F6 -177°; C3-C9-C10-F11 -100°; C9-C14-N15-O16 -49°; O2 on C3 equatorial; O4 on C3 axial; C10 on C9 axial; N15 on C14 axial; Cl20 on C19 equatorial; C22 on C21 equatorial; C23 on C21 axial; hydrogen bond N24-H···O2 2.28 Å | 0.000
- 2: C1-O2-C3-O4 92°; O2-C3-O4-C5 8°; C3-O4-C5-F6 178°; C3-C9-C10-F11 145°; C9-C14-N15-O16 57°; O2 on C3 axial; O4 on C3 equatorial; C10 on C9 equatorial; N15 on C14 equatorial; Cl20 on C19 axial; C22 on C21 axial; C23 on C21 equatorial | 0.034
- 3: C1-O2-C3-O4 18°; O2-C3-O4-C5 -165°; C3-O4-C5-F6 -107°; C3-C9-C10-F11 -72°; C9-C14-N15-O16 -124°; O2 on C3 axial; O4 on C3 equatorial; C10 on C9 equatorial; N15 on C14 equatorial; Cl20 on C19 axial; C22 on C21 axial; C23 on C21 equatorial | 0.053
- 4: C1-O2-C3-O4 14°; O2-C3-O4-C5 -167°; C3-O4-C5-F6 16°; C3-C9-C10-F11 50°; C9-C14-N15-O16 58°; O2 on C3 axial; O4 on C3 equatorial; C10 on C9 equatorial; N15 on C14 equatorial; Cl20 on C19 axial; C22 on C21 axial; C23 on C21 equatorial | 0.094
- 5: C1-O2-C3-O4 -18°; O2-C3-O4-C5 -152°; C3-O4-C5-F6 8°; C3-C9-C10-F11 -82°; C9-C14-N15-O16 -124°; O2 on C3 axial; O4 on C3 equatorial; C10 on C9 equatorial; N15 on C14 equatorial; Cl20 on C19 axial; C22 on C21 axial; C23 on C21 equatorial | 0.163

## CO[C@]1(OC(F)(F)F)[C@@H](C(F)(F)F)[C@@H]([N+](=O)[O-])C[C@@H](Cl)[C@]1(C)CN

- 1: C1-O2-C3-O4 84°; O2-C3-O4-C5 -53°; C3-O4-C5-F6 75°; C3-C9-C10-F11 93°; C9-C14-N15-O16 116°; O2 on C3 axial; O4 on C3 equatorial; C10 on C9 axial; N15 on C14 equatorial; Cl20 on C19 equatorial; C22 on C21 axial; C23 on C21 equatorial; hydrogen bond N24-H···O2 2.25 Å | 0.000
- 2: C1-O2-C3-O4 54°; O2-C3-O4-C5 52°; C3-O4-C5-F6 97°; C3-C9-C10-F11 -26°; C9-C14-N15-O16 -63°; O2 on C3 axial; O4 on C3 equatorial; C10 on C9 axial; N15 on C14 equatorial; Cl20 on C19 equatorial; C22 on C21 axial; C23 on C21 equatorial; hydrogen bond N24-H···O2 2.22 Å | 0.041
- 3: C1-O2-C3-O4 83°; O2-C3-O4-C5 -53°; C3-O4-C5-F6 -167°; C3-C9-C10-F11 -149°; C9-C14-N15-O16 -65°; O2 on C3 axial; O4 on C3 equatorial; C10 on C9 axial; N15 on C14 equatorial; Cl20 on C19 equatorial; C22 on C21 axial; C23 on C21 equatorial | 0.069
- 4: C1-O2-C3-O4 -53°; O2-C3-O4-C5 -51°; C3-O4-C5-F6 -165°; C3-C9-C10-F11 -138°; C9-C14-N15-O16 -54°; O2 on C3 axial; O4 on C3 equatorial; C10 on C9 axial; N15 on C14 equatorial; Cl20 on C19 equatorial; C22 on C21 axial; C23 on C21 equatorial | 0.077
- 5: C1-O2-C3-O4 84°; O2-C3-O4-C5 -52°; C3-O4-C5-F6 -48°; C3-C9-C10-F11 95°; C9-C14-N15-O16 -63°; O2 on C3 axial; O4 on C3 equatorial; C10 on C9 axial; N15 on C14 equatorial; Cl20 on C19 equatorial; C22 on C21 axial; C23 on C21 equatorial | 0.085

## O=S(=O)(CS)NCCl

- 1: O1-S2-C4-S5 -55°; S2-C4-S5-H11 64°; O1-S2-N6-C7 -167°; S2-N6-C7-Cl8 -81° | 0.000
- 2: O1-S2-C4-S5 -71°; S2-C4-S5-H11 -63°; O1-S2-N6-C7 -37°; S2-N6-C7-Cl8 -84° | 0.113
- 3: O1-S2-C4-S5 71°; S2-C4-S5-H11 66°; O1-S2-N6-C7 -167°; S2-N6-C7-Cl8 -86° | 0.119
- 4: O1-S2-C4-S5 -170°; S2-C4-S5-H11 64°; O1-S2-N6-C7 -180°; S2-N6-C7-Cl8 97° | 0.142
- 5: O1-S2-C4-S5 -53°; S2-C4-S5-H11 -75°; O1-S2-N6-C7 17°; S2-N6-C7-Cl8 123° | 0.157